Calculated isomers (gas phase, 298.15 K, ±2 kJ/mol):

C6H8N4O3

isomer: enthalpy above the lowest of these (kJ/mol)
- Cc1ncc(NN)c(O)c1[N+](=O)[O-]: 348.6
- C[C@@H](Oc1nc[nH]n1)C(=O)NC=O: 0.0

C5H5BrF6O

- FC(F)(F)OCC[C@@H](Br)C(F)(F)F: 9.1
- FC(F)(F)CC[C@@H](Br)OC(F)(F)F: 0.0